# Reaction energies, computed (gas phase, 298.15 K, ±0.6 to 1.2 kcal/mol)

| reaction | ΔH (kcal/mol) | Gibbs energy of reaction (kcal/mol) |
| --- | --- | --- |
| C=CC#Cc1nc(C(C)=O)oc1OC(F)(F)F ⇌ C#CC#Cc1nc(C(C)=O)oc1OC(F)(F)F + [H][H] | 40.8 | 32.3 |
| C#CC#Cc1nc(C(=O)CCl)oc1OC(F)(F)F + Cl ⇌ C#CC#Cc1nc(C(C)=O)oc1OC(F)(F)F + ClCl | 22.8 | 21.9 |
| C#CC=Cc1ncns1 ⇌ C#CC#Cc1ncns1 + [H][H] | 43.3 | 34.2 |
| C#CC#Cc1nc([N+](=O)[O-])ns1 + O ⇌ C#CC#Cc1ncns1 + O[N+](=O)[O-] | 20.0 | 18.6 |
| C#CC(Cl)(c1nnc(SC)s1)C(CCC(Br)N1CCC1)c1nnco1 ⇌ C#CC(=C(CCC(Br)N1CCC1)c1nnco1)c1nnc(SC)s1 + Cl | -0.1 | -10.7 |
| C#CC(Br)(c1nnc(SC)s1)C(Br)(CCC(Br)N1CCC1)c1nnco1 ⇌ C#CC(=C(CCC(Br)N1CCC1)c1nnco1)c1nnc(SC)s1 + BrBr | 3.8 | -8.5 |
| C#CC(=NO)n1nnc(C(CCl)C(N(C)CF)P(C)C)c1C#N + Cl ⇌ C#CC(=NO)n1nnc(C(C)C(N(C)CF)P(C)C)c1C#N + ClCl | 26.0 | 26.5 |
| C#CC(=NO)n1nnc(C(C)C(N(C)CF)P(C)CCl)c1C#N + Cl ⇌ C#CC(=NO)n1nnc(C(C)C(N(C)CF)P(C)C)c1C#N + ClCl | 24.1 | 23.4 |
| C#CC(=O)C(C)C1(N(C)c2nnsc2C(C)=NC)NCCC1[N+](=O)[O-] + O ⇌ C#CC(=O)C(C)C1(N(C)c2nnsc2C(C)=O)NCCC1[N+](=O)[O-] + CN | -2.5 | -4.9 |
| C#CC(=NC)C(C)C1(N(C)c2nnsc2C(C)=O)NCCC1[N+](=O)[O-] + O ⇌ C#CC(=O)C(C)C1(N(C)c2nnsc2C(C)=O)NCCC1[N+](=O)[O-] + CN | 5.2 | 3.5 |